Conformers (computed, gas phase, atoms numbered as in the SMILES, hydrogens last, machine-learned potential, ±0.1 kcal/mol):

**C(=C\[C@H]1CO1)/Oc1ccccc1**

conformer	shape	relative energy (kcal/mol)
1	C1-C2-C3-C4 -70°; C2-C1-O6-C7 152°; C1-O6-C7-C8 -26°	0.00
2	C1-C2-C3-C4 -75°; C2-C1-O6-C7 -153°; C1-O6-C7-C8 26°	0.17
3	C1-C2-C3-C4 -77°; C2-C1-O6-C7 -155°; C1-O6-C7-C8 -158°	0.18
4	C1-C2-C3-C4 -72°; C2-C1-O6-C7 3°; C1-O6-C7-C8 86°	0.71
5	C1-C2-C3-C4 -73°; C2-C1-O6-C7 -2°; C1-O6-C7-C8 -85°	0.71

**CC(=O)O[C@H]1N[C@H]1C(C)(C)C**

conformer	shape	relative energy (kcal/mol)
1	C1-C2-O4-C5 180°; C2-O4-C5-N6 -162°; N6-C7-C8-C9 41°	0.00
2	C1-C2-O4-C5 -179°; C2-O4-C5-N6 -176°; N6-C7-C8-C9 148°	2.40
3	C1-C2-O4-C5 179°; C2-O4-C5-N6 -177°; N6-C7-C8-C9 24°	2.44